# Electron affinities of radicals, computed (isolated molecules, 298.15 K, ±2 kJ/mol)

radical	anion	electron affinity (kJ/mol)
CCCNS(=O)(=O)[CH]C(C)C	CCCNS(=O)(=O)[CH-]C(C)C	192
CCCNS(=O)(=O)[CH]C(C)(C)C	CCCNS(=O)(=O)[CH-]C(C)(C)C	194
CC(C)[CH]S(=O)(=O)NCc1ccccc1	CC(C)[CH-]S(=O)(=O)NCc1ccccc1	196
CC(C)[CH]S(=O)(=O)NCS	CC(C)[CH-]S(=O)(=O)NCS	216
CC(C)CS(=O)(=O)N[CH]S(C)(=O)=O	CC(C)CS(=O)(=O)N[CH-]S(C)(=O)=O	236
CCCNS(=O)(=O)[CH]Br	CCCNS(=O)(=O)[CH-]Br	236
CC(C)[CH]S(=O)(=O)NC[N+](=O)[O-]	CC(C)[CH-]S(=O)(=O)NC[N+](=O)[O-]	239
CC(C)[CH]S(=O)(=O)NCS(C)(=O)=O	CC(C)[CH-]S(=O)(=O)NCS(C)(=O)=O	243
[CH2]C(=O)CS(=O)(=O)NCCC	[CH2-]C(=O)CS(=O)(=O)NCCC	270
CCCNS(=O)(=O)[CH]C(N)=O	CCCNS(=O)(=O)[CH-]C(N)=O	282
CCC[N]S(=O)(=O)CC(C)C	CCC[N-]S(=O)(=O)CC(C)C	284
CCC[N]S(=O)(=O)CC(C)(C)C	CCC[N-]S(=O)(=O)CC(C)(C)C	284
[CH2]S(=O)(=O)CNS(=O)(=O)CC(C)C	[CH2-]S(=O)(=O)CNS(=O)(=O)CC(C)C	285
CC(C)CS(=O)(=O)NC[S]	CC(C)CS(=O)(=O)NC[S-]	289
CCCNS(=O)(=O)[CH]C(F)(F)F	CCCNS(=O)(=O)[CH-]C(F)(F)F	292
CCCNS(=O)(=O)[CH]C#N	CCCNS(=O)(=O)[CH-]C#N	298
CCCNS(=O)(=O)[CH]C(C)=O	CCCNS(=O)(=O)[CH-]C(C)=O	299
CCCNS(=O)(=O)[CH]C(=O)OC	CCCNS(=O)(=O)[CH-]C(=O)OC	300
CC(C)CS(=O)(=O)[N]Cc1ccccc1	CC(C)CS(=O)(=O)[N-]Cc1ccccc1	303
CCC[N]S(=O)(=O)CC(=O)OC	CCC[N-]S(=O)(=O)CC(=O)OC	306
CC(C)CS(=O)(=O)[N]CS	CC(C)CS(=O)(=O)[N-]CS	312
CCC[N]S(=O)(=O)CBr	CCC[N-]S(=O)(=O)CBr	317
CCC[N]S(=O)(=O)CC(F)(F)F	CCC[N-]S(=O)(=O)CC(F)(F)F	323
CCC[N]S(=O)(=O)CC(C)=O	CCC[N-]S(=O)(=O)CC(C)=O	325
CCC[N]S(=O)(=O)CC(N)=O	CCC[N-]S(=O)(=O)CC(N)=O	327
CCC[N]S(=O)(=O)CC#N	CCC[N-]S(=O)(=O)CC#N	340
CCCNS(=O)(=O)CC([NH])=O	CCCNS(=O)(=O)CC([NH-])=O	365
CC(C)CS(=O)(=O)[N]CS(C)(=O)=O	CC(C)CS(=O)(=O)[N-]CS(C)(=O)=O	365
CC(C)CS(=O)(=O)[N]C[N+](=O)[O-]	CC(C)CS(=O)(=O)[N-]C[N+](=O)[O-]	380